Calculated bond strengths (gas phase, 298.15 K, from a machine-learned potential, ±0.4 kcal/mol)

**C#CC1=CC(CC#N)C1**

bond: radicals formed | bond dissociation enthalpy (kcal/mol)
C-C: C#CC1=C[CH]C1 + [CH2]C#N | 70.1
C-H: C#CC1=C[C](CC#N)C1 + [H] | 86.4
C-H: C#CC1=CC([CH]C#N)C1 + [H] | 92.7
C-H: C#CC1=CC(CC#N)[CH]1 + [H] | 92.7
C-H: C#CC1=[C]C(CC#N)C1 + [H] | 112.8
C-C: C#CC1=CC([CH2])C1 + [C]#N | 120.3
C-H: [C]#CC1=CC(CC#N)C1 + [H] | 131.3
C-C: [C]#C + N#CCC1C=[C]C1 | 141.1

**C#CC1=CCC1**

C-H: C#CC1=C[CH]C1 + [H] | 86.6
C-H: C#CC1=CC[CH]1 + [H] | 92.4
C-H: C#CC1=[C]CC1 + [H] | 112.3
C-H: [C]#CC1=CCC1 + [H] | 129.6
C-C: [C]#C + [C]1=CCC1 | 141.0

**C#CC1C=CC1**

C-H: C#C[C]1C=CC1 + [H] | 82.0
C-H: C#CC1[CH]C=C1 + [H] | 91.5
C-H: C#CC1C=[C]C1 + [H] | 112.3
C-H: C#CC1[C]=CC1 + [H] | 112.6
C-C: [C]#C + [CH]1C=CC1 | 115.8
C-H: [C]#CC1C=CC1 + [H] | 133.1

**C#CCC1=CC(Cl)C1**

C-Cl: C#CCC1=C[CH]C1 + [Cl] | 77.5
C-H: C#C[CH]C1=CC(Cl)C1 + [H] | 77.8
C-H: C#CCC1=C[C](Cl)C1 + [H] | 91.5
C-H: C#CCC1=CC(Cl)[CH]1 + [H] | 91.7
C-C: C#C[CH2] + ClC1C=[C]C1 | 92.8
C-C: [C]#C + [CH2]C1=CC(Cl)C1 | 109.4
C-H: C#CCC1=[C]C(Cl)C1 + [H] | 113.9
C-H: [C]#CCC1=CC(Cl)C1 + [H] | 133.5

**C#CCC1C=CC1**

C-C: C#C[CH2] + [CH]1C=CC1 | 70.2
C-H: C#C[CH]C1C=CC1 + [H] | 88.7
C-H: C#CC[C]1C=CC1 + [H] | 90.1
C-H: C#CCC1[CH]C=C1 + [H] | 91.1
C-H: C#CCC1C=[C]C1 + [H] | 111.5
C-H: C#CCC1[C]=CC1 + [H] | 111.6
C-C: [C]#C + [CH2]C1C=CC1 | 124.7
C-H: [C]#CCC1C=CC1 + [H] | 133.2

**C1=C(C2CCC2)CC1**

C-H: C1=C([C]2CCC2)CC1 + [H] | 84.8
C-H: [CH]1C=C(C2CCC2)C1 + [H] | 90.8
C-H: [CH]1CC=C1C1CCC1 + [H] | 91.8
C-H: [CH]1CC(C2=CCC2)C1 + [H] | 100.2
C-H: [CH]1CCC1C1=CCC1 + [H] | 100.6
C-C: [C]1=CCC1 + [CH]1CCC1 | 105.0
C-H: [C]1=C(C2CCC2)CC1 + [H] | 111.5

**C1=C(C2CO2)CC1**

C-H: [CH]1C=C(C2CO2)C1 + [H] | 89.3
C-H: [CH]1CC=C1C1CO1 + [H] | 91.3
C-H: C1=C([C]2CO2)CC1 + [H] | 93.4
C-H: [CH]1OC1C1=CCC1 + [H] | 103.6
C-C: [C]1=CCC1 + [CH]1CO1 | 109.2
C-H: [C]1=C(C2CO2)CC1 + [H] | 113.0

**C1=C(c2ccco2)CC1**

C-H: [CH]1C=C(c2ccco2)C1 + [H] | 85.2
C-H: [CH]1CC=C1c1ccco1 + [H] | 92.7
C-H: [C]1=C(c2ccco2)CC1 + [H] | 112.8
C-H: [c]1ccc(C2=CCC2)o1 + [H] | 119.7
C-H: [c]1coc(C2=CCC2)c1 + [H] | 119.9
C-H: [c]1ccoc1C1=CCC1 + [H] | 120.1
C-C: [C]1=CCC1 + [c]1ccco1 | 129.2